Effects of one substituent, calculated (isolated molecules, 298.15 K, ±2 kJ/mol):

Bond dissociation enthalpy

substituent	molecule	product	bond dissociation enthalpy (kJ/mol)
isopropenyl	C=C(C)C(CB(O)O)C(=O)O	C=C(C)[C](CB(O)O)C(=O)O + [H]	340
chloro	O=C(O)C(Cl)CB(O)O	O=C(O)[C](Cl)CB(O)O + [H]	359
cyano	N#CC(CB(O)O)C(=O)O	N#C[C](CB(O)O)C(=O)O + [H]	362
carboxymethyl	O=C(O)CC(CB(O)O)C(=O)O	O=C(O)C[C](CB(O)O)C(=O)O + [H]	363
allyl	C=CCC(CB(O)O)C(=O)O	C=CC[C](CB(O)O)C(=O)O + [H]	368
chloromethyl	O=C(O)C(CCl)CB(O)O	O=C(O)[C](CCl)CB(O)O + [H]	369
hydroxymethyl	O=C(O)C(CO)CB(O)O	O=C(O)[C](CO)CB(O)O + [H]	371
H	O=C(O)CCB(O)O	O=C(O)[CH]CB(O)O + [H]	374
acetoxy	CC(=O)OC(CB(O)O)C(=O)O	CC(=O)O[C](CB(O)O)C(=O)O + [H]	380

Deprotonation enthalpy

substituent	molecule	product	deprotonation enthalpy (kJ/mol)
methylsulfonyl	CS(=O)(=O)c1nc(N)c[nH]1	CS(=O)(=O)c1nc(N)c[n-]1	1399
carboxy	Nc1c[nH]c(C(=O)O)n1	Nc1c[n-]c(C(=O)O)n1	1406
trifluoromethyl	Nc1c[nH]c(C(F)(F)F)n1	Nc1c[n-]c(C(F)(F)F)n1	1408
formyl	Nc1c[nH]c(C=O)n1	Nc1c[n-]c(C=O)n1	1420
acetoxy	CC(=O)Oc1nc(N)c[nH]1	CC(=O)Oc1nc(N)c[n-]1	1424
chloro	Nc1c[nH]c(Cl)n1	Nc1c[n-]c(Cl)n1	1424
fluoro	Nc1c[nH]c(F)n1	Nc1c[n-]c(F)n1	1428
phenyl	Nc1c[nH]c(-c2ccccc2)n1	Nc1c[n-]c(-c2ccccc2)n1	1434
acetyl	CC(=O)c1nc(N)c[nH]1	CC(=O)c1nc(N)c[n-]1	1435
methoxycarbonyl	COC(=O)c1nc(N)c[nH]1	COC(=O)c1nc(N)c[n-]1	1436
ethynyl	C#Cc1nc(N)c[nH]1	C#Cc1nc(N)c[n-]1	1436
methylthio	CSc1nc(N)c[nH]1	CSc1nc(N)c[n-]1	1448
benzyl	Nc1c[nH]c(Cc2ccccc2)n1	Nc1c[n-]c(Cc2ccccc2)n1	1458
hydroxy	Nc1c[nH]c(O)n1	Nc1c[n-]c(O)n1	1460
aminomethyl	NCc1nc(N)c[nH]1	NCc1nc(N)c[n-]1	1462
dimethylamino	CN(C)c1nc(N)c[nH]1	CN(C)c1nc(N)c[n-]1	1463
tert-butyl	CC(C)(C)c1nc(N)c[nH]1	CC(C)(C)c1nc(N)c[n-]1	1464
methoxy	COc1nc(N)c[nH]1	COc1nc(N)c[n-]1	1465
cyclopropyl	Nc1c[nH]c(C2CC2)n1	Nc1c[n-]c(C2CC2)n1	1467
H	Nc1c[nH]cn1	Nc1c[n-]cn1	1469

Proton affinity

substituent	molecule	product	proton affinity (kJ/mol)
nitro	CC(=O)Oc1cnc([N+](=O)[O-])cn1	CC(=O)Oc1cnc([N+](=O)[O-])c[nH+]1	847
cyano	CC(=O)Oc1cnc(C#N)cn1	CC(=O)Oc1cnc(C#N)c[nH+]1	850
methylsulfonyl	CC(=O)Oc1cnc(S(C)(=O)=O)cn1	CC(=O)Oc1cnc(S(C)(=O)=O)c[nH+]1	870
fluoro	CC(=O)Oc1cnc(F)cn1	CC(=O)Oc1cnc(F)c[nH+]1	871
carboxy	CC(=O)Oc1cnc(C(=O)O)cn1	CC(=O)Oc1cnc(C(=O)O)c[nH+]1	874
formyl	CC(=O)Oc1cnc(C=O)cn1	CC(=O)Oc1cnc(C=O)c[nH+]1	877
acetyl	CC(=O)Oc1cnc(C(C)=O)cn1	CC(=O)Oc1cnc(C(C)=O)c[nH+]1	889
methoxycarbonyl	COC(=O)c1cnc(OC(C)=O)cn1	COC(=O)c1c[nH+]c(OC(C)=O)cn1	893
H	CC(=O)Oc1cnccn1	CC(=O)Oc1cncc[nH+]1	896
mercapto	CC(=O)Oc1cnc(S)cn1	CC(=O)Oc1cnc(S)c[nH+]1	896
acetoxy	CC(=O)Oc1cnc(OC(C)=O)cn1	CC(=O)Oc1c[nH+]c(OC(C)=O)cn1	901
vinyl	C=Cc1cnc(OC(C)=O)cn1	C=Cc1c[nH+]c(OC(C)=O)cn1	909
methoxy	COc1cnc(OC(C)=O)cn1	COc1c[nH+]c(OC(C)=O)cn1	909
ethyl	CCc1cnc(OC(C)=O)cn1	CCc1c[nH+]c(OC(C)=O)cn1	913
cyclopropyl	CC(=O)Oc1cnc(C2CC2)cn1	CC(=O)Oc1cnc(C2CC2)c[nH+]1	917
tert-butyl	CC(=O)Oc1cnc(C(C)(C)C)cn1	CC(=O)Oc1cnc(C(C)(C)C)c[nH+]1	920
amino	CC(=O)Oc1cnc(N)cn1	CC(=O)Oc1cnc(N)c[nH+]1	921
aminomethyl	CC(=O)Oc1cnc(CN)cn1	CC(=O)Oc1cnc(CN)c[nH+]1	922
benzyl	CC(=O)Oc1cnc(Cc2ccccc2)cn1	CC(=O)Oc1cnc(Cc2ccccc2)c[nH+]1	923
dimethylamino	CC(=O)Oc1cnc(N(C)C)cn1	CC(=O)Oc1cnc(N(C)C)c[nH+]1	939